# Calculated enthalpies of isomers (isolated molecules, 298.15 K, ±1 kJ/mol)

## C4H6O2

isomer: relative enthalpy (kJ/mol)
C=C[C@@H]1O[C@H]1O: 5.1
C=C[C@@H]1O[C@@H]1O: 0.0

## C15H21ClO5

C=CC[C@@]1(OC)C[C@H](Cl)[C@@](C(C)=O)(C(=O)O)C[C@H]1C(C)=O: 17.6
C=CC[C@@]1(OC)C[C@@H](Cl)[C@](C(C)=O)(C(=O)O)C[C@H]1C(C)=O: 13.4
C=CC[C@@]1(OC)C[C@@H](Cl)[C@](C(C)=O)(C(=O)O)C[C@@H]1C(C)=O: 4.4
C=CC[C@@]1(OC)C[C@@H](Cl)[C@@](C(C)=O)(C(=O)O)C[C@H]1C(C)=O: 0.0